Conformers, computed (gas phase, atoms numbered as in the SMILES, hydrogens last, ±0.1 kcal/mol)

CC(C)CCC(=O)OO

conformer: shape, energy above the lowest (kcal/mol)
1: C1-C2-C4-C5 -175°; C2-C4-C5-C6 61°; C4-C5-C6-O7 55°; C5-C6-O8-O9 180°; C6-O8-O9-H21 0°; hydrogen bond O9-H···O7 1.83 Å, 0.00
2: C1-C2-C4-C5 -178°; C2-C4-C5-C6 -81°; C4-C5-C6-O7 -41°; C5-C6-O8-O9 178°; C6-O8-O9-H21 0°; hydrogen bond O9-H···O7 1.83 Å, 0.47
3: C1-C2-C4-C5 -175°; C2-C4-C5-C6 173°; C4-C5-C6-O7 -52°; C5-C6-O8-O9 180°; C6-O8-O9-H21 0°; hydrogen bond O9-H···O7 1.83 Å, 0.52
4: C1-C2-C4-C5 -62°; C2-C4-C5-C6 -179°; C4-C5-C6-O7 -53°; C5-C6-O8-O9 180°; C6-O8-O9-H21 0°; hydrogen bond O9-H···O7 1.83 Å, 0.56
5: C1-C2-C4-C5 -58°; C2-C4-C5-C6 -54°; C4-C5-C6-O7 110°; C5-C6-O8-O9 178°; C6-O8-O9-H21 2°; hydrogen bond O9-H···O7 1.83 Å, 0.61

CCc1ccc(CN)nn1

1: C1-C2-C3-C4 -86°; C5-C6-C7-N8 -37°; C6-C7-N8-H20 -73°, 0.00
2: C1-C2-C3-C4 89°; C5-C6-C7-N8 -47°; C6-C7-N8-H20 -71°, 0.00
3: C1-C2-C3-C4 100°; C5-C6-C7-N8 -127°; C6-C7-N8-H20 -54°, 0.28
4: C1-C2-C3-C4 92°; C5-C6-C7-N8 143°; C6-C7-N8-H20 51°, 0.30
5: C1-C2-C3-C4 151°; C5-C6-C7-N8 -41°; C6-C7-N8-H20 -72°, 0.66

CN(C)CC(=C=O)c1ccc(C#N)cc1

1: C1-N2-C4-C5 173°; N2-C4-C5-C6 114°; C4-C5-C8-C9 7°, 0.00
2: C1-N2-C4-C5 -79°; N2-C4-C5-C6 -17°; C4-C5-C8-C9 8°, 0.96
3: C1-N2-C4-C5 66°; N2-C4-C5-C6 -93°; C4-C5-C8-C9 14°, 1.70
4: C1-N2-C4-C5 61°; N2-C4-C5-C6 94°; C4-C5-C8-C9 -25°, 1.75